# Electron affinities of radicals, calculated (isolated molecules, 298.15 K, ±2 kJ/mol)

radical: anion, electron affinity (kJ/mol)
O=C([CH]F)C=CCC1CC1: O=C(C=CCC1CC1)[CH-]F, 184.6
C=CC(CC[O])OC(C)=N: C=CC(CC[O-])OC(C)=N, 222.3